**Calculated electron affinities of radicals (isolated molecules, 298.15 K, machine-learned potential, ±0.02 eV)**

radical	anion	electron affinity (eV)
CC(C)(C)CC([NH])CCc1ccccc1	CC(C)(C)CC([NH-])CCc1ccccc1	1.204
N#C[CH]c1ccc(CO)s1	N#C[CH-]c1ccc(CO)s1	2.084
O=C(O)[CH]C1OC1B(O)O	O=C(O)[CH-]C1OC1B(O)O	2.254
N#CCc1ccc(C[O])s1	N#CCc1ccc(C[O-])s1	2.557
[C]#CC1CCC(C(C)(C)C)C(Br)C1	[C-]#CC1CCC(C(C)(C)C)C(Br)C1	3.034
O=C(O)[CH]C=CC=Nc1ccc([N+](=O)[O-])cc1	O=C(O)[CH-]C=CC=Nc1ccc([N+](=O)[O-])cc1	3.134
[O]B(O)C1OC1CC(=O)O	O=C(O)CC1OC1B([O-])O	3.497
[O]C(=O)CC=CC=Nc1ccc([N+](=O)[O-])cc1	O=C([O-])CC=CC=Nc1ccc([N+](=O)[O-])cc1	4.062
[O]C(=O)CC1OC1B(O)O	O=C([O-])CC1OC1B(O)O	4.270
[O]S(=O)(=O)OCOc1ccccc1	O=S(=O)([O-])OCOc1ccccc1	5.139